Reaction enthalpies from bond strengths, calculated (gas phase, 298.15 K, bond dissociation enthalpies in kcal/mol, machine-learned potential, ±0.5 kcal/mol)

CN(C)CC(N)CCO + hydrogen ([H][H]) → CN(C)CCN + ethanol (CCO)
Broken: C-C in CN(C)CC(N)CCO 84.3, H-H in hydrogen ([H][H]) 104.1
Formed: C-H in CN(C)CCN 90.4, C-H in ethanol (CCO) 101.9
ΔH = 188.4 - 192.3 = -3.9 kcal/mol

CN(C)CC(N)CS + chlorine (ClCl) → CN(C)CC(N)C(S)Cl + hydrogen chloride (Cl)
Broken: C-H in CN(C)CC(N)CS 92.8, Cl-Cl in chlorine (ClCl) 57.8
Formed: C-Cl in CN(C)CC(N)C(S)Cl 76.5, H-Cl in hydrogen chloride (Cl) 103.0
ΔH = 150.6 - 179.5 = -28.9 kcal/mol

COCC(N)CC(C)C + hydrogen bromide (Br) → CC(C)CC(N)Br + dimethyl ether (COC)
Broken: C-C in COCC(N)CC(C)C 80.6, Br-H in hydrogen bromide (Br) 87.2
Formed: C-Br in CC(C)CC(N)Br 67.8, C-H in dimethyl ether (COC) 96.1
ΔH = 167.8 - 163.9 = 3.9 kcal/mol

COCC(N)CC(N)=O + chlorine (ClCl) → NCl + COCC(Cl)CC(N)=O
Broken: N-C in COCC(N)CC(N)=O 88.2, Cl-Cl in chlorine (ClCl) 57.8
Formed: N-Cl in NCl 61.3, C-Cl in COCC(Cl)CC(N)=O 83.5
ΔH = 146.0 - 144.8 = 1.2 kcal/mol

COCC(N)C[N+](=O)[O-] + chlorine (ClCl) → NC(Cl)C[N+](=O)[O-] + COCCl
Broken: C-C in COCC(N)C[N+](=O)[O-] 78.1, Cl-Cl in chlorine (ClCl) 57.8
Formed: C-Cl in NC(Cl)C[N+](=O)[O-] 77.0, C-Cl in COCCl 83.4
ΔH = 135.9 - 160.4 = -24.5 kcal/mol